Bond strengths (calculated, gas phase, 298.15 K, ±0.03 eV)

**C1COC23CCCNCCC2CCCC3C1**

{"bond": "C-H", "radicals_formed": "[CH]1CCC23OCCCC2CCCC3CCN1 + hydrogen atom, [H]", "bond_dissociation_enthalpy_ev": 3.913}
{"bond": "C-H", "radicals_formed": "[CH]1CC2CCCC3CCCOC23CCCN1 + hydrogen atom, [H]", "bond_dissociation_enthalpy_ev": 3.958}
{"bond": "C-H", "radicals_formed": "[CH]1CNCCC2CCCC3CCCOC32C1 + hydrogen atom, [H]", "bond_dissociation_enthalpy_ev": 4.025}
{"bond": "N-H", "radicals_formed": "C1COC23CCC[N]CCC2CCCC3C1 + hydrogen atom, [H]", "bond_dissociation_enthalpy_ev": 4.058}
{"bond": "C-H", "radicals_formed": "C1COC23CCCNCC[C]2CCCC3C1 + hydrogen atom, [H]", "bond_dissociation_enthalpy_ev": 4.065}
{"bond": "C-H", "radicals_formed": "[CH]1CCC2CCCC3CCNCCCC23O1 + hydrogen atom, [H]", "bond_dissociation_enthalpy_ev": 4.095}
{"bond": "C-H", "radicals_formed": "[CH]1CCNCCC2CCCC3CCCOC132 + hydrogen atom, [H]", "bond_dissociation_enthalpy_ev": 4.107}
{"bond": "C-H", "radicals_formed": "[CH]1CNCCCC23OCCCC2CCCC13 + hydrogen atom, [H]", "bond_dissociation_enthalpy_ev": 4.157}
{"bond": "C-H", "radicals_formed": "C1COC23CCCNCCC2CCC[C]3C1 + hydrogen atom, [H]", "bond_dissociation_enthalpy_ev": 4.173}
{"bond": "C-H", "radicals_formed": "[CH]1CCC2CCNCCCC23OCCCC13 + hydrogen atom, [H]", "bond_dissociation_enthalpy_ev": 4.193}
{"bond": "C-H", "radicals_formed": "[CH]1CC2CCCOC23CCCNCCC3C1 + hydrogen atom, [H]", "bond_dissociation_enthalpy_ev": 4.249}
{"bond": "C-H", "radicals_formed": "[CH]1CCC2CCCOC23CCCNCCC13 + hydrogen atom, [H]", "bond_dissociation_enthalpy_ev": 4.262}
{"bond": "C-H", "radicals_formed": "[CH]1CCOC23CCCNCCC2CCCC13 + hydrogen atom, [H]", "bond_dissociation_enthalpy_ev": 4.269}
{"bond": "C-H", "radicals_formed": "[CH]1COC23CCCNCCC2CCCC3C1 + hydrogen atom, [H]", "bond_dissociation_enthalpy_ev": 4.278}

**CC(=O)OCOCCF**

{"bond": "C-O", "radicals_formed": "CC(=O)OC[O] + [CH2]CF", "bond_dissociation_enthalpy_ev": 3.642}
{"bond": "C-C", "radicals_formed": "[CH2]OCOC(C)=O + [CH2]F", "bond_dissociation_enthalpy_ev": 3.844}
{"bond": "C-O", "radicals_formed": "[CH2]OC(C)=O + [O]CCF", "bond_dissociation_enthalpy_ev": 3.855}
{"bond": "C-O", "radicals_formed": "CC([O])=O + [CH2]OCCF", "bond_dissociation_enthalpy_ev": 3.859}
{"bond": "C-C", "radicals_formed": "methyl radical, [CH3] + O=[C]OCOCCF", "bond_dissociation_enthalpy_ev": 4.027}
{"bond": "C-H", "radicals_formed": "CC(=O)OCO[CH]CF + hydrogen atom, [H]", "bond_dissociation_enthalpy_ev": 4.159}
{"bond": "C-O", "radicals_formed": "acetyl radical, C[C]=O + [O]COCCF", "bond_dissociation_enthalpy_ev": 4.167}
{"bond": "C-H", "radicals_formed": "CC(=O)O[CH]OCCF + hydrogen atom, [H]", "bond_dissociation_enthalpy_ev": 4.255}
{"bond": "C-H", "radicals_formed": "[CH2]C(=O)OCOCCF + hydrogen atom, [H]", "bond_dissociation_enthalpy_ev": 4.275}
{"bond": "C-H", "radicals_formed": "CC(=O)OCOC[CH]F + hydrogen atom, [H]", "bond_dissociation_enthalpy_ev": 4.319}
{"bond": "C-F", "radicals_formed": "[CH2]COCOC(C)=O + fluorine atom, [F]", "bond_dissociation_enthalpy_ev": 4.865}

**NCCOC(=O)NCCc1ccccc1**

{"bond": "C-C", "radicals_formed": "[CH2]NC(=O)OCCN + benzyl radical, [CH2]c1ccccc1", "bond_dissociation_enthalpy_ev": 3.168}
{"bond": "C-C", "radicals_formed": "[CH2]N + [CH2]OC(=O)NCCc1ccccc1", "bond_dissociation_enthalpy_ev": 3.585}
{"bond": "C-N", "radicals_formed": "amino radical, [NH2] + [CH2]COC(=O)NCCc1ccccc1", "bond_dissociation_enthalpy_ev": 3.772}
{"bond": "C-H", "radicals_formed": "N[CH]COC(=O)NCCc1ccccc1 + hydrogen atom, [H]", "bond_dissociation_enthalpy_ev": 3.845}
{"bond": "C-O", "radicals_formed": "[CH2]CN + [O]C(=O)NCCc1ccccc1", "bond_dissociation_enthalpy_ev": 3.915}
{"bond": "C-H", "radicals_formed": "NCCOC(=O)NC[CH]c1ccccc1 + hydrogen atom, [H]", "bond_dissociation_enthalpy_ev": 3.963}
{"bond": "C-H", "radicals_formed": "NCCOC(=O)N[CH]Cc1ccccc1 + hydrogen atom, [H]", "bond_dissociation_enthalpy_ev": 4.086}
{"bond": "C-H", "radicals_formed": "NC[CH]OC(=O)NCCc1ccccc1 + hydrogen atom, [H]", "bond_dissociation_enthalpy_ev": 4.242}
{"bond": "C-N", "radicals_formed": "[NH]C(=O)OCCN + [CH2]Cc1ccccc1", "bond_dissociation_enthalpy_ev": 4.252}
{"bond": "C-O", "radicals_formed": "NCC[O] + O=[C]NCCc1ccccc1", "bond_dissociation_enthalpy_ev": 4.315}
{"bond": "N-H", "radicals_formed": "[NH]CCOC(=O)NCCc1ccccc1 + hydrogen atom, [H]", "bond_dissociation_enthalpy_ev": 4.336}
{"bond": "C-N", "radicals_formed": "NCCO[C]=O + [NH]CCc1ccccc1", "bond_dissociation_enthalpy_ev": 4.449}
{"bond": "C-C", "radicals_formed": "[CH2]CNC(=O)OCCN + phenyl radical, [c]1ccccc1", "bond_dissociation_enthalpy_ev": 4.550}
{"bond": "N-H", "radicals_formed": "NCCOC(=O)[N]CCc1ccccc1 + hydrogen atom, [H]", "bond_dissociation_enthalpy_ev": 4.670}
{"bond": "C-H", "radicals_formed": "NCCOC(=O)NCCc1c[c]ccc1 + hydrogen atom, [H]", "bond_dissociation_enthalpy_ev": 4.871}
{"bond": "C-H", "radicals_formed": "NCCOC(=O)NCCc1[c]cccc1 + hydrogen atom, [H]", "bond_dissociation_enthalpy_ev": 4.873}
{"bond": "C-H", "radicals_formed": "NCCOC(=O)NCCc1cc[c]cc1 + hydrogen atom, [H]", "bond_dissociation_enthalpy_ev": 4.914}

**CC(C)(C)CNC(=O)c1cccc(CN)c1**

{"bond": "C-N", "radicals_formed": "[CH2]c1cccc(C(=O)NCC(C)(C)C)c1 + amino radical, [NH2]", "bond_dissociation_enthalpy_ev": 3.199}
{"bond": "C-H", "radicals_formed": "CC(C)(C)CNC(=O)c1cccc([CH]N)c1 + hydrogen atom, [H]", "bond_dissociation_enthalpy_ev": 3.495}
{"bond": "C-C", "radicals_formed": "tert-butyl radical, C[C](C)C + [CH2]NC(=O)c1cccc(CN)c1", "bond_dissociation_enthalpy_ev": 3.510}
{"bond": "C-C", "radicals_formed": "methyl radical, [CH3] + C[C](C)CNC(=O)c1cccc(CN)c1", "bond_dissociation_enthalpy_ev": 3.851}
{"bond": "C-H", "radicals_formed": "CC(C)(C)[CH]NC(=O)c1cccc(CN)c1 + hydrogen atom, [H]", "bond_dissociation_enthalpy_ev": 4.084}
{"bond": "C-C", "radicals_formed": "CC(C)(C)CNC(=O)c1c[c]ccc1 + [CH2]N", "bond_dissociation_enthalpy_ev": 4.152}
{"bond": "C-N", "radicals_formed": "[CH2]C(C)(C)C + [NH]C(=O)c1cccc(CN)c1", "bond_dissociation_enthalpy_ev": 4.169}
{"bond": "C-N", "radicals_formed": "CC(C)(C)C[NH] + NCc1cccc([C]=O)c1", "bond_dissociation_enthalpy_ev": 4.179}
{"bond": "N-H", "radicals_formed": "CC(C)(C)CNC(=O)c1cccc(C[NH])c1 + hydrogen atom, [H]", "bond_dissociation_enthalpy_ev": 4.342}
{"bond": "C-C", "radicals_formed": "CC(C)(C)CN[C]=O + NCc1c[c]ccc1", "bond_dissociation_enthalpy_ev": 4.401}
{"bond": "C-H", "radicals_formed": "[CH2]C(C)(C)CNC(=O)c1cccc(CN)c1 + hydrogen atom, [H]", "bond_dissociation_enthalpy_ev": 4.453}
{"bond": "N-H", "radicals_formed": "CC(C)(C)C[N]C(=O)c1cccc(CN)c1 + hydrogen atom, [H]", "bond_dissociation_enthalpy_ev": 4.616}
{"bond": "C-H", "radicals_formed": "CC(C)(C)CNC(=O)c1[c]c(CN)ccc1 + hydrogen atom, [H]", "bond_dissociation_enthalpy_ev": 4.806}
{"bond": "C-H", "radicals_formed": "CC(C)(C)CNC(=O)c1[c]ccc(CN)c1 + hydrogen atom, [H]", "bond_dissociation_enthalpy_ev": 4.807}
{"bond": "C-H", "radicals_formed": "CC(C)(C)CNC(=O)c1c[c]cc(CN)c1 + hydrogen atom, [H]", "bond_dissociation_enthalpy_ev": 4.884}
{"bond": "C-H", "radicals_formed": "CC(C)(C)CNC(=O)c1cc[c]c(CN)c1 + hydrogen atom, [H]", "bond_dissociation_enthalpy_ev": 4.887}